Calculated tautomers (gas phase, 298.15 K, from a machine-learned potential, ±0.5 kcal/mol)

| tautomer A | tautomer B | ΔH (A to B) (kcal/mol) | ΔG (A to B) (kcal/mol) | B at equilibrium (%) |
| --- | --- | --- | --- | --- |
| CCC=C(S)OCCc1ccccc1 | CCCC(=S)OCCc1ccccc1 | -15.2 | -14.3 | >99 |
| CCC=C(S)OCS(C)(=O)=O | CCCC(=S)OCS(C)(=O)=O | -11.7 | -11.5 | >99 |
| CCCOC(S)=CN=C(C)O | CCCOC(=S)CNC(C)=O | -24.1 | -24.3 | >99 |
| CCCOC(S)=CNC(C)=O | CCCOC(=S)CNC(C)=O | -12.1 | -11.6 | >99 |
| C=C(O)NCC(=S)OCCC | CCCOC(=S)CNC(C)=O | -25.4 | -26.6 | >99 |
| CCCOC(=S)CN=C(C)O | CCCOC(=S)CNC(C)=O | -14.9 | -15.7 | >99 |
| CCCOC(S)=COC(F)(F)F | CCCOC(=S)COC(F)(F)F | -15.3 | -14.7 | >99 |